**Computed reaction thermochemistry (isolated molecules, 298.15 K, machine-learned potential, ±2 kJ/mol)**

reaction	heat of reaction (kJ/mol)	ΔG (kJ/mol)
CCC(O)C(O)SC + methane, C ⇌ CCC(C)O + CSCO	32	21
CCC(O)C(O)SC ⇌ CCC(O)=CSC + water, O	17	-31
CCC(O)C(O)SC + chlorine, ClCl ⇌ CCC(O)C(O)SCCl + hydrogen chloride, Cl	-113	-110
CCC(O)C(O)SC ⇌ CCC(=O)C(O)SC + hydrogen, [H][H]	61	24
CCC(O)C(O)SC ⇌ CCC(O)C(=O)SC + hydrogen, [H][H]	35	-1
CCC(O)C(O)SC + hydrogen peroxide, OO ⇌ CCC(O)C(O)S(C)=O + water, O	-224	-214
CCC(O)C(O)SC ⇌ CCC=C(O)SC + water, O	42	-8
CCC(O)C(O)SC + chlorine, ClCl ⇌ CSC(O)C(O)CCCl + hydrogen chloride, Cl	-120	-117
CCCC(O)CO ⇌ CCCC(=O)CO + hydrogen, [H][H]	55	19
CCCC(O)CO ⇌ C=C(O)CCC + water, O	18	-28
CCCC(O)CO ⇌ CCCC(O)C=O + hydrogen, [H][H]	72	37
CCCC(O)CO + chlorine, ClCl ⇌ CC(Cl)CC(O)CO + hydrogen chloride, Cl	-136	-133
CCCC(O)CO + chlorine, ClCl ⇌ CCCC(O)(Cl)CO + hydrogen chloride, Cl	-154	-148
CCCC(O)CO + methane, C ⇌ ethane, CC + CCC(O)CO	10	8
CCCC(O)CO ⇌ CCC=CCO + water, O	49	1
CN(C)C(O)C(O)CF ⇌ CN(C)C(=O)C(O)CF + hydrogen, [H][H]	9	-32
CN(C)C(O)C(O)CF ⇌ CN(C)C(O)C=CF + water, O	56	7
CN(C)C(O)C(O)CF ⇌ CN(C)C(O)C(=O)CF + hydrogen, [H][H]	78	40
CN(C)C(O)C(O)CF ⇌ CN(C)C=C(O)CF + water, O	42	-8
CN(C)C(O)C(O)CF + chlorine, ClCl ⇌ CN(C)C(O)C(O)C(F)Cl + hydrogen chloride, Cl	-122	-119
CN(C)C(O)C(O)CF + methane, C ⇌ CC(O)N(C)C + OCCF	30	19
CN(C)C(O)C(O)CF + methane, C ⇌ CC(O)C(O)N(C)C + fluoromethane, CF	22	16
CN(C)C(O)C(O)CF + chlorine, ClCl ⇌ CN(C)C(O)C(O)(Cl)CF + hydrogen chloride, Cl	-128	-125
CN(C)C(O)C(O)CO + methane, C ⇌ CC(O)C(O)N(C)C + methanol, CO	32	22
CN(C)C(O)C(O)CO ⇌ CN(C)C(O)C(O)C=O + hydrogen, [H][H]	81	44
CN(C)C(O)C(O)CO + chlorine, ClCl ⇌ CN(C)C(O)C(O)C(O)Cl + hydrogen chloride, Cl	-138	-134
CN(C)C(O)C(O)CO ⇌ CN(C)C(O)=CCO + water, O	24	-23
CN(C)C(O)C(O)CO ⇌ CN(C)C(O)C(=O)CO + hydrogen, [H][H]	66	30
CN(C)C(O)C(O)CO + methane, C ⇌ CC(O)N(C)C + ethylene glycol, OCCO	38	27
CN(C)C(O)C(O)CO ⇌ C=C(O)C(O)N(C)C + water, O	23	-22
CN(C)C(O)C(O)CO + chlorine, ClCl ⇌ CN(C)C(O)(Cl)C(O)CO + hydrogen chloride, Cl	-147	-144
CN(C)CC(O)CO ⇌ CN(C)CC(=O)CO + hydrogen, [H][H]	72	34
CN(C)CC(O)CO ⇌ CN(C)CC(O)C=O + hydrogen, [H][H]	87	47
CN(C)CC(O)CO ⇌ C=C(O)CN(C)C + water, O	21	-26
CN(C)CC(O)CO + chlorine, ClCl ⇌ CN(CCl)CC(O)CO + hydrogen chloride, Cl	-137	-137
CN(C)CC(O)CO + chlorine, ClCl ⇌ CN(C)CC(O)(Cl)CO + hydrogen chloride, Cl	-146	-143
CN(C)CC(O)CO + methane, C ⇌ CC(O)CN(C)C + methanol, CO	30	20
CN(C)CC(O)CO ⇌ CN(C)CC=CO + water, O	24	-22
CN(C)CC(O)CO + methane, C ⇌ CCN(C)C + ethylene glycol, OCCO	41	30
COC(O)C(C)O ⇌ COC=C(C)O + water, O	61	11
COC(O)C(C)O + methane, C ⇌ ethane, CC + COC(O)CO	30	25
COC(O)C(C)O ⇌ COC(O)C(C)=O + hydrogen, [H][H]	74	34
COC(O)C(C)O ⇌ COC(=O)C(C)O + hydrogen, [H][H]	17	-21
COC(O)C(C)O + chlorine, ClCl ⇌ COC(O)(Cl)C(C)O + hydrogen chloride, Cl	-144	-141
COC(O)C(C)O ⇌ C=CC(O)OC + water, O	69	20
COC(O)C(C)O + chlorine, ClCl ⇌ COC(O)C(C)(O)Cl + hydrogen chloride, Cl	-145	-141
COC(O)C(C)O + methane, C ⇌ ethanol, CCO + COC(C)O	36	25